Calculated reaction enthalpies from bond strengths (gas phase, 298.15 K, bond dissociation enthalpies in kcal/mol, machine-learned potential, ±0.5 kcal/mol):

C#CC1C=C1 + hydrogen chloride, Cl → C#CC1(Cl)C=C1 + hydrogen, [H][H]
Broken: C-H in C#CC1C=C1 94.4, Cl-H in hydrogen chloride, Cl 103.0
Formed: C-Cl in C#CC1(Cl)C=C1 79.3, H-H in hydrogen, [H][H] 104.1
ΔH = 197.4 - 183.4 = 14.0 kcal/mol

CN(C)CC(N)CCl + chloromethane, CCl → CN(C)CC(C)(N)CCl + hydrogen chloride, Cl
Broken: C-H in CN(C)CC(N)CCl 86.6, C-Cl in chloromethane, CCl 83.6
Formed: C-C in CN(C)CC(C)(N)CCl 77.3, H-Cl in hydrogen chloride, Cl 103.0
ΔH = 170.2 - 180.3 = -10.1 kcal/mol

CC(=O)CC[N+](=O)[O-] + chlorine, ClCl → O=[N+]([O-])CCl + CC(=O)CCl
Broken: C-C in CC(=O)CC[N+](=O)[O-] 85.8, Cl-Cl in chlorine, ClCl 57.8
Formed: C-Cl in O=[N+]([O-])CCl 77.2, C-Cl in CC(=O)CCl 76.2
ΔH = 143.6 - 153.4 = -9.8 kcal/mol